Calculated geometry (gas phase, Å, at the energy minimum)

29
C11H17N
H 4.101 -0.045 -0.324
H -4.055 -0.950 -0.974
H 1.340 1.421 -2.320
H 1.182 -1.581 1.051
N -0.318 1.056 -0.387
C -1.568 0.774 -0.029
C 2.096 0.723 -1.968
C 0.662 0.224 -0.006
H -3.912 0.347 1.161
C -1.945 -0.337 0.725
H 3.158 -0.442 1.110
C -3.385 -0.602 1.056
C 3.120 -0.371 0.022
H 1.906 -0.251 -2.421
H 1.637 2.732 -0.163
H -2.325 1.481 -0.355
H -3.567 -2.411 -0.124
C 2.064 0.628 -0.440
H -1.150 -2.076 1.700
H 3.077 1.068 -2.297
H 2.370 1.960 1.248
C -0.924 -1.195 1.111
H -5.113 -1.646 0.256
H 2.938 -1.366 -0.385
H 3.364 2.333 -0.166
H -3.445 -1.106 2.022
C 2.377 2.002 0.158
C 0.388 -0.917 0.746
C -4.074 -1.454 -0.009

Structure: CCc1ccc(C(C)(C)C)nc1

26
C10H15N
C -0.904 0.570 -1.541
C 1.012 -2.598 1.884
C -1.336 2.712 -2.760
N 0.407 0.390 -1.731
H -0.264 2.852 -2.882
H 1.681 -3.048 2.618
C 1.462 -1.178 1.546
H 2.171 -0.297 -0.934
H 0.998 -3.230 0.997
H 1.843 0.697 2.577
C 0.585 -0.563 0.484
C -1.658 1.223 -2.664
H -1.646 3.233 -1.854
H 2.474 -1.229 1.136
H -2.729 1.076 -2.519
H -2.595 0.360 -0.233
C 1.500 -0.312 2.803
C 1.112 -0.162 -0.741
H -1.844 3.169 -3.607
C -0.782 -0.367 0.667
H -1.378 0.729 -3.595
H -1.259 -0.658 1.594
H 0.007 -2.592 2.308
C -1.531 0.202 -0.351
H 2.167 -0.745 3.548
H 0.506 -0.237 3.247

Structure: CCc1ccc(C(C)C)cn1

20
C8H8F3N
C -0.232 0.039 -3.053
C 0.989 0.633 -0.043
H -1.115 -1.979 -0.336
H -1.295 -0.105 -2.861
C -0.278 0.188 1.917
C 0.608 -0.801 -2.091
F -0.017 1.523 3.838
F -0.421 -0.570 4.140
C -0.679 0.469 3.345
C 0.346 -0.434 -0.659
H -0.031 -0.237 -4.087
H -0.013 1.099 -2.933
H 1.160 1.777 1.779
C -0.595 -1.134 0.100
F -1.981 0.735 3.444
N -0.910 -0.842 1.358
H 1.733 1.205 -0.582
C 0.677 0.957 1.271
H 0.385 -1.858 -2.238
H 1.667 -0.664 -2.312

Structure: CCc1ccc(C(F)(F)F)nc1

21
C8H11NO
C -0.495 0.672 0.897
H 1.161 -2.827 1.229
C -0.732 0.978 -1.361
H -2.540 2.312 -1.025
C 0.903 -2.249 2.116
O -2.588 2.390 -1.989
H -0.169 -2.351 2.278
H -0.825 2.292 -3.035
H 1.893 -1.052 -0.725
H 2.367 -0.698 1.816
H -0.869 0.909 1.886
C 0.606 -0.159 0.751
C -1.505 1.643 -2.475
H 0.681 -0.022 -2.639
H 1.422 -2.686 2.969
N -1.154 1.230 -0.127
H 1.025 -0.221 2.836
H -1.866 0.876 -3.166
C 0.365 0.156 -1.620
C 1.285 -0.781 1.937
C 1.035 -0.414 -0.554

Structure: CCc1ccc(CO)nc1